Electron affinities of radicals (computed, isolated molecules, 298.15 K, ±0.5 kcal/mol):

{"radical": "NC(=O)[C]1CN(N)CCO1", "anion": "NC(=O)[C-]1CN(N)CCO1", "electron_affinity_kcal_per_mol": 33.1}
{"radical": "NC(=O)[C]1CN(c2ccccc2)CCO1", "anion": "NC(=O)[C-]1CN(c2ccccc2)CCO1", "electron_affinity_kcal_per_mol": 34.1}
{"radical": "NC(=O)C1C[N]CCO1", "anion": "NC(=O)C1C[N-]CCO1", "electron_affinity_kcal_per_mol": 35.9}
{"radical": "NC(=O)C1CN([S])CCO1", "anion": "NC(=O)C1CN([S-])CCO1", "electron_affinity_kcal_per_mol": 41.6}
{"radical": "[NH]C(=O)C1CNCCO1", "anion": "[NH-]C(=O)C1CNCCO1", "electron_affinity_kcal_per_mol": 68.0}
{"radical": "[NH]C(=O)N1CCOC(Br)C1", "anion": "[NH-]C(=O)N1CCOC(Br)C1", "electron_affinity_kcal_per_mol": 68.1}
{"radical": "[NH]C(=O)C1CN(N)CCO1", "anion": "[NH-]C(=O)C1CN(N)CCO1", "electron_affinity_kcal_per_mol": 70.0}
{"radical": "[NH]C(=O)C1CN(S)CCO1", "anion": "[NH-]C(=O)C1CN(S)CCO1", "electron_affinity_kcal_per_mol": 71.1}
{"radical": "[NH]C(=O)C1CN(c2ccccc2)CCO1", "anion": "[NH-]C(=O)C1CN(c2ccccc2)CCO1", "electron_affinity_kcal_per_mol": 71.3}
{"radical": "[NH]C(=O)C1CN(F)CCO1", "anion": "[NH-]C(=O)C1CN(F)CCO1", "electron_affinity_kcal_per_mol": 74.2}